Bond strengths (computed, isolated molecules, 298.15 K, machine-learned potential, ±0.6 kcal/mol)

O=C(CF)SCCl:

bond	radicals formed	bond dissociation enthalpy (kcal/mol)
C-F	[CH2]C(=O)SCCl + fluorine atom, [F]	104.0
C-H	O=C(CF)S[CH]Cl + hydrogen atom, [H]	94.4
C-H	O=C([CH]F)SCCl + hydrogen atom, [H]	92.7
C-C	O=[C]SCCl + [CH2]F	81.3
C-S	O=[C]CF + [S]CCl	75.5
C-Cl	[CH2]SC(=O)CF + chlorine atom, [Cl]	75.4
C-S	O=C([S])CF + [CH2]Cl	73.1

O=C(CO)SCc1ccc(Cl)cc1:

bond	radicals formed	bond dissociation enthalpy (kcal/mol)
C-H	O=C(CO)SCc1c[c]c(Cl)cc1 + hydrogen atom, [H]	114.6
C-H	O=C(CO)SCc1[c]cc(Cl)cc1 + hydrogen atom, [H]	113.0
O-H	[O]CC(=O)SCc1ccc(Cl)cc1 + hydrogen atom, [H]	107.2
C-C	[CH2]SC(=O)CO + Clc1cc[c]cc1	98.3
C-Cl	O=C(CO)SCc1cc[c]cc1 + chlorine atom, [Cl]	97.1
C-O	[CH2]C(=O)SCc1ccc(Cl)cc1 + hydroxyl radical, [OH]	89.0
C-H	O=C(CO)S[CH]c1ccc(Cl)cc1 + hydrogen atom, [H]	85.5
C-H	O=C([CH]O)SCc1ccc(Cl)cc1 + hydrogen atom, [H]	82.0
C-C	O=[C]SCc1ccc(Cl)cc1 + [CH2]O	80.3
C-S	O=[C]CO + [S]Cc1ccc(Cl)cc1	78.0
C-S	O=C([S])CO + [CH2]c1ccc(Cl)cc1	66.0

O=C(CS)SCc1cccs1:

bond	radicals formed	bond dissociation enthalpy (kcal/mol)
C-H	O=C(CS)SCc1cc[c]s1 + hydrogen atom, [H]	117.5
C-H	O=C(CS)SCc1[c]ccs1 + hydrogen atom, [H]	116.3
C-H	O=C(CS)SCc1c[c]cs1 + hydrogen atom, [H]	115.2
C-C	[CH2]SC(=O)CS + [c]1cccs1	102.0
S-H	O=C(C[S])SCc1cccs1 + hydrogen atom, [H]	87.7
C-H	O=C(CS)S[CH]c1cccs1 + hydrogen atom, [H]	83.3
C-H	O=C([CH]S)SCc1cccs1 + hydrogen atom, [H]	82.2
C-S	O=[C]CS + [S]Cc1cccs1	76.7
C-C	O=[C]SCc1cccs1 + [CH2]S	75.6
C-S	[CH2]C(=O)SCc1cccs1 + sulfanyl radical, [SH]	68.2
C-S	O=C([S])CS + [CH2]c1cccs1	59.5

O=C(C[N+](=O)[O-])SCc1cccs1:

bond	radicals formed	bond dissociation enthalpy (kcal/mol)
C-H	O=C(C[N+](=O)[O-])SCc1cc[c]s1 + hydrogen atom, [H]	117.9
C-H	O=C(C[N+](=O)[O-])SCc1[c]ccs1 + hydrogen atom, [H]	116.7
C-H	O=C(C[N+](=O)[O-])SCc1c[c]cs1 + hydrogen atom, [H]	115.7
C-C	[CH2]SC(=O)C[N+](=O)[O-] + [c]1cccs1	103.0
C-H	O=C([CH][N+](=O)[O-])SCc1cccs1 + hydrogen atom, [H]	96.7
C-H	O=C(C[N+](=O)[O-])S[CH]c1cccs1 + hydrogen atom, [H]	84.4
C-C	O=[C]SCc1cccs1 + [CH2][N+](=O)[O-]	77.6
C-S	O=[C]C[N+](=O)[O-] + [S]Cc1cccs1	77.2
C-S	O=C([S])C[N+](=O)[O-] + [CH2]c1cccs1	63.0
C-N	[CH2]C(=O)SCc1cccs1 + O=[N+][O-]	50.1

O=C(Cc1ccc(Cl)cc1)SCc1ccco1:

bond	radicals formed	bond dissociation enthalpy (kcal/mol)
C-H	O=C(Cc1ccc(Cl)cc1)SCc1[c]cco1 + hydrogen atom, [H]	120.5
C-H	O=C(Cc1ccc(Cl)cc1)SCc1cc[c]o1 + hydrogen atom, [H]	119.9
C-H	O=C(Cc1ccc(Cl)cc1)SCc1c[c]co1 + hydrogen atom, [H]	119.9
C-H	O=C(Cc1c[c]c(Cl)cc1)SCc1ccco1 + hydrogen atom, [H]	114.4
C-H	O=C(Cc1[c]cc(Cl)cc1)SCc1ccco1 + hydrogen atom, [H]	113.2
C-C	[CH2]SC(=O)Cc1ccc(Cl)cc1 + [c]1ccco1	106.2
C-C	[CH2]C(=O)SCc1ccco1 + Clc1cc[c]cc1	98.1
C-Cl	O=C(Cc1cc[c]cc1)SCc1ccco1 + chlorine atom, [Cl]	96.8
C-H	O=C(Cc1ccc(Cl)cc1)S[CH]c1ccco1 + hydrogen atom, [H]	83.8
C-H	O=C([CH]c1ccc(Cl)cc1)SCc1ccco1 + hydrogen atom, [H]	83.2
C-S	O=[C]Cc1ccc(Cl)cc1 + [S]Cc1ccco1	77.5
C-C	O=[C]SCc1ccco1 + [CH2]c1ccc(Cl)cc1	70.6
C-S	O=C([S])Cc1ccc(Cl)cc1 + [CH2]c1ccco1	62.6

O=C(Cc1ccco1)SCc1ccncc1:

bond	radicals formed	bond dissociation enthalpy (kcal/mol)
C-H	O=C(Cc1[c]cco1)SCc1ccncc1 + hydrogen atom, [H]	120.6
C-H	O=C(Cc1c[c]co1)SCc1ccncc1 + hydrogen atom, [H]	120.2
C-H	O=C(Cc1cc[c]o1)SCc1ccncc1 + hydrogen atom, [H]	120.0
C-H	O=C(Cc1ccco1)SCc1[c]cncc1 + hydrogen atom, [H]	114.3
C-H	O=C(Cc1ccco1)SCc1c[c]ncc1 + hydrogen atom, [H]	107.4
C-C	[CH2]C(=O)SCc1ccncc1 + [c]1ccco1	105.7
C-C	[CH2]SC(=O)Cc1ccco1 + [c]1ccncc1	96.3
C-H	O=C(Cc1ccco1)S[CH]c1ccncc1 + hydrogen atom, [H]	84.6
C-H	O=C([CH]c1ccco1)SCc1ccncc1 + hydrogen atom, [H]	78.0
C-S	O=[C]Cc1ccco1 + [S]Cc1ccncc1	77.4
C-C	O=[C]SCc1ccncc1 + [CH2]c1ccco1	67.0
C-S	O=C([S])Cc1ccco1 + [CH2]c1ccncc1	64.2